# Vibrations (computed, isolated molecules, harmonic)

## C=C[C@@H](CCl)O/C=C\CC, C8H13ClO

Harmonic vibrations (cm^-1): 17, 42, 63, 86, 100, 146, 208, 238, 262, 284, 304, 345, 460, 530, 592, 629, 680, 755, 792, 799, 865, 904, 933, 954, 960, 1013, 1017, 1044, 1078, 1092, 1098, 1166, 1190, 1236, 1271, 1280, 1304, 1319, 1345, 1354, 1390, 1413, 1446, 1447, 1474, 1496, 1505, 1514, 1691, 1726, 3009, 3035, 3036, 3090, 3095, 3114, 3116, 3151, 3154, 3161, 3164, 3182, 3252
Zero-point energy: 511 kJ/mol
Entropy at 298.15 K (vibrations below 60 cm^-1 counted as 60): 458.8 J/(mol K)
Rotational constants (GHz): 1.622, 0.579, 0.474

## C#Cc1cccc(OCO)c1, C9H8O2

Harmonic vibrations (cm^-1): 58, 101, 126, 156, 210, 274, 356, 365, 376, 465, 472, 521, 538, 615, 629, 640, 659, 700, 719, 804, 891, 911, 929, 991, 1013, 1045, 1086, 1102, 1108, 1178, 1186, 1278, 1289, 1317, 1351, 1402, 1443, 1471, 1525, 1533, 1633, 1646, 2166, 3066, 3126, 3192, 3209, 3216, 3230, 3464, 3838
Zero-point energy: 387 kJ/mol
Entropy at 298.15 K (vibrations below 60 cm^-1 counted as 60): 409.6 J/(mol K)
Rotational constants (GHz): 1.647, 0.821, 0.563

## C=CO[C@@H](C=O)/C=C/Cl, C6H7ClO2

Harmonic vibrations (cm^-1): 61, 75, 120, 128, 176, 189, 249, 283, 332, 424, 468, 610, 647, 715, 806, 855, 857, 929, 965, 991, 996, 1023, 1078, 1130, 1236, 1255, 1283, 1313, 1346, 1362, 1393, 1453, 1676, 1687, 1788, 2949, 3037, 3182, 3197, 3217, 3242, 3275
Zero-point energy: 311 kJ/mol
Entropy at 298.15 K (vibrations below 60 cm^-1 counted as 60): 413.6 J/(mol K)
Rotational constants (GHz): 2.545, 0.662, 0.543

## C=CO[C@@H](C=O)/C=C\Cl, C6H7ClO2

Harmonic vibrations (cm^-1): 33, 61, 100, 136, 170, 197, 236, 334, 405, 447, 555, 615, 646, 710, 748, 764, 853, 881, 946, 960, 988, 1050, 1077, 1127, 1228, 1233, 1307, 1329, 1360, 1366, 1404, 1449, 1679, 1685, 1792, 2961, 3025, 3178, 3183, 3215, 3231, 3273
Zero-point energy: 311 kJ/mol
Entropy at 298.15 K (vibrations below 60 cm^-1 counted as 60): 412.4 J/(mol K)
Rotational constants (GHz): 1.480, 1.179, 0.747